Conformers, calculated (isolated molecules, atoms numbered as in the SMILES, hydrogens last, machine-learned potential, ±0.4 kJ/mol):

CP(C)[C@@H]1C[C@H]1CCO:

| conformer | shape | relative energy (kJ/mol) |
| --- | --- | --- |
| 1 | C1-P2-C4-C5 164°; C5-C6-C7-C8 157°; C6-C7-C8-O9 -64°; C7-C8-O9-H24 54° | 0.00 |
| 2 | C1-P2-C4-C5 -95°; C5-C6-C7-C8 -88°; C6-C7-C8-O9 64°; C7-C8-O9-H24 -54° | 1.74 |
| 3 | C1-P2-C4-C5 -93°; C5-C6-C7-C8 148°; C6-C7-C8-O9 63°; C7-C8-O9-H24 -64° | 2.85 |
| 4 | C1-P2-C4-C5 161°; C5-C6-C7-C8 150°; C6-C7-C8-O9 -178°; C7-C8-O9-H24 -61° | 3.78 |
| 5 | C1-P2-C4-C5 -95°; C5-C6-C7-C8 153°; C6-C7-C8-O9 177°; C7-C8-O9-H24 63° | 4.39 |

CP(C)[C@@H]1C[C@@H]1CF:

| conformer | shape | relative energy (kJ/mol) |
| --- | --- | --- |
| 1 | C1-P2-C4-C5 164°; C5-C6-C7-F8 -149° | 0.00 |
| 2 | C1-P2-C4-C5 167°; C5-C6-C7-F8 84° | 4.32 |
| 3 | C1-P2-C4-C5 -91°; C5-C6-C7-F8 -3° | 16.50 |
| 4 | C1-P2-C4-C5 154°; C5-C6-C7-F8 -142° | 18.54 |

CP(C)[C@@H]1C[C@@H]1Cc1ccccc1:

| conformer | shape | relative energy (kJ/mol) |
| --- | --- | --- |
| 1 | C1-P2-C4-C5 170°; C5-C6-C7-C8 -145°; C6-C7-C8-C9 -52° | 0.00 |
| 2 | C1-P2-C4-C5 -86°; C5-C6-C7-C8 -154°; C6-C7-C8-C9 113° | 0.42 |
| 3 | C1-P2-C4-C5 163°; C5-C6-C7-C8 86°; C6-C7-C8-C9 87° | 5.20 |

CP(C)[C@@H]1C[C@@H]1Cl:

| conformer | shape | relative energy (kJ/mol) |
| --- | --- | --- |
| 1 | C1-P2-C4-C5 158° | 0.00 |
| 2 | C1-P2-C4-C5 2° | 7.87 |
| 3 | C1-P2-C4-C5 28° | 10.96 |

CP(C)[C@@H]1C[C@@H]1[Si](C)(C)C:

| conformer | shape | relative energy (kJ/mol) |
| --- | --- | --- |
| 1 | C1-P2-C4-C5 -86°; C5-C6-Si7-C8 -133° | 0.00 |
| 2 | C1-P2-C4-C5 -88°; C5-C6-Si7-C8 10° | 20.56 |

CP(C)[C@@H]1C[C@H]1c1ccc([N+](=O)[O-])cc1:

| conformer | shape | relative energy (kJ/mol) |
| --- | --- | --- |
| 1 | C1-P2-C4-C5 162°; C5-C6-C7-C8 -148°; C9-C10-N11-O12 -179° | 0.00 |
| 2 | C1-P2-C4-C5 -93°; C5-C6-C7-C8 35°; C9-C10-N11-O12 1° | 0.08 |
| 3 | C1-P2-C4-C5 160°; C5-C6-C7-C8 -70°; C9-C10-N11-O12 -180° | 5.58 |
| 4 | C1-P2-C4-C5 -67°; C5-C6-C7-C8 34°; C9-C10-N11-O12 -180° | 9.04 |